Bonds broken and formed (computed, gas phase, 298.15 K, bond dissociation enthalpies in kJ/mol, from a machine-learned potential, ±2 kJ/mol):

OCc1cocc1CO + OO (hydrogen peroxide) -> OCO + OCc1cocc1O
Broken: C-C in OCc1cocc1CO 457.9, O-O in OO (hydrogen peroxide) 209.5
Formed: C-O in OCO 412.8, C-O in OCc1cocc1O 485.5
ΔH = 667.4 - 898.3 = -230.9 kJ/mol

Clc1cscn1 + C (methane) -> Cc1nc(Cl)cs1 + [H][H] (hydrogen)
Broken: C-H in Clc1cscn1 470.5, C-H in C (methane) 438.0
Formed: C-C in Cc1nc(Cl)cs1 441.9, H-H in [H][H] (hydrogen) 435.4
ΔH = 908.5 - 877.3 = 31.2 kJ/mol